Conformers (computed, isolated molecules, atoms numbered as in the SMILES, hydrogens last, ±0.1 kcal/mol)

O=C(O)c1c[nH]cc1NC(=O)[C@@H]1CCS[C@@H]2CCCCC[C@@H]21:

{"conformer": "1", "shape": "O1-C2-O3-H23 0°; O1-C2-C4-C5 180°; C7-C8-N9-C10 -3°; C8-N9-C10-O11 3°; N9-C10-C12-C13 -168°; C10 on C12 equatorial; C17 on C16 equatorial; C21 on C22 axial; hydrogen bond N9-H···O1 2.07 Å", "energy_above_the_lowest_kcal_per_mol": 0.00}
{"conformer": "2", "shape": "O1-C2-O3-H23 0°; O1-C2-C4-C5 -180°; C7-C8-N9-C10 3°; C8-N9-C10-O11 -2°; N9-C10-C12-C13 10°; C10 on C12 equatorial; C17 on C16 equatorial; C21 on C22 axial; hydrogen bond N9-H···O1 2.06 Å", "energy_above_the_lowest_kcal_per_mol": 0.24}
{"conformer": "3", "shape": "O1-C2-O3-H23 0°; O1-C2-C4-C5 180°; C7-C8-N9-C10 1°; C8-N9-C10-O11 0°; N9-C10-C12-C13 10°; C10 on C12 equatorial; C17 on C16 equatorial; C21 on C22 axial; hydrogen bond N9-H···O1 2.06 Å", "energy_above_the_lowest_kcal_per_mol": 0.59}
{"conformer": "4", "shape": "O1-C2-O3-H23 0°; O1-C2-C4-C5 0°; C7-C8-N9-C10 -2°; C8-N9-C10-O11 2°; N9-C10-C12-C13 -167°; C10 on C12 equatorial; C17 on C16 equatorial; C21 on C22 axial", "energy_above_the_lowest_kcal_per_mol": 1.44}
{"conformer": "5", "shape": "O1-C2-O3-H23 0°; O1-C2-C4-C5 1°; C7-C8-N9-C10 1°; C8-N9-C10-O11 -1°; N9-C10-C12-C13 11°; C10 on C12 equatorial; C17 on C16 equatorial; C21 on C22 axial", "energy_above_the_lowest_kcal_per_mol": 1.46}

O=C(O)c1c[nH]cc1NC(=O)[C@@H]1CCS[C@@H]2CCCCC[C@H]21:

{"conformer": "1", "shape": "O1-C2-O3-H23 0°; O1-C2-C4-C5 180°; C7-C8-N9-C10 -2°; C8-N9-C10-O11 0°; N9-C10-C12-C13 -108°; hydrogen bond N9-H···O1 2.07 Å", "energy_above_the_lowest_kcal_per_mol": 0.00}
{"conformer": "2", "shape": "O1-C2-O3-H23 0°; O1-C2-C4-C5 0°; C7-C8-N9-C10 -1°; C8-N9-C10-O11 1°; N9-C10-C12-C13 -110°; C10 on C12 equatorial; C17 on C16 equatorial; C21 on C22 equatorial", "energy_above_the_lowest_kcal_per_mol": 0.11}
{"conformer": "3", "shape": "O1-C2-O3-H23 0°; O1-C2-C4-C5 0°; C7-C8-N9-C10 0°; C8-N9-C10-O11 0°; N9-C10-C12-C13 69°; C10 on C12 equatorial; C17 on C16 equatorial; C21 on C22 equatorial", "energy_above_the_lowest_kcal_per_mol": 1.15}
{"conformer": "4", "shape": "O1-C2-O3-H23 0°; O1-C2-C4-C5 -180°; C7-C8-N9-C10 0°; C8-N9-C10-O11 0°; N9-C10-C12-C13 74°; hydrogen bond N9-H···O1 2.05 Å", "energy_above_the_lowest_kcal_per_mol": 1.26}
{"conformer": "5", "shape": "O1-C2-O3-H23 0°; O1-C2-C4-C5 180°; C7-C8-N9-C10 0°; C8-N9-C10-O11 0°; N9-C10-C12-C13 75°; hydrogen bond N9-H···O1 2.05 Å", "energy_above_the_lowest_kcal_per_mol": 1.93}

O=C(O)c1c[nH]cc1NC(=O)[C@@H]1CCS[C@H]2CCCCC[C@H]21:

{"conformer": "1", "shape": "O1-C2-O3-H23 0°; O1-C2-C4-C5 179°; C7-C8-N9-C10 -4°; C8-N9-C10-O11 2°; N9-C10-C12-C13 159°; C10 on C12 axial; C17 on C16 equatorial; C21 on C22 axial; hydrogen bond N9-H···O1 2.05 Å", "energy_above_the_lowest_kcal_per_mol": 0.00}
{"conformer": "2", "shape": "O1-C2-O3-H23 0°; O1-C2-C4-C5 179°; C7-C8-N9-C10 -1°; C8-N9-C10-O11 2°; N9-C10-C12-C13 -163°; C10 on C12 axial; C17 on C16 equatorial; C21 on C22 axial; hydrogen bond N9-H···O1 2.07 Å", "energy_above_the_lowest_kcal_per_mol": 0.30}
{"conformer": "3", "shape": "O1-C2-O3-H23 0°; O1-C2-C4-C5 -180°; C7-C8-N9-C10 1°; C8-N9-C10-O11 -1°; N9-C10-C12-C13 -98°; hydrogen bond N9-H···O1 2.08 Å", "energy_above_the_lowest_kcal_per_mol": 0.86}
{"conformer": "4", "shape": "O1-C2-O3-H23 0°; O1-C2-C4-C5 -180°; C7-C8-N9-C10 1°; C8-N9-C10-O11 -2°; N9-C10-C12-C13 -85°; C10 on C12 axial; C17 on C16 equatorial; C21 on C22 axial; hydrogen bond N9-H···O1 2.07 Å", "energy_above_the_lowest_kcal_per_mol": 1.34}
{"conformer": "5", "shape": "O1-C2-O3-H23 0°; O1-C2-C4-C5 -180°; C7-C8-N9-C10 2°; C8-N9-C10-O11 -1°; N9-C10-C12-C13 59°; hydrogen bond N9-H···O1 2.06 Å", "energy_above_the_lowest_kcal_per_mol": 2.20}

CN(C)[C@@H]1CCCC[C@@H]1[C@@](N)(O)N(C)[C@@H]1[C@@H](Cl)NCS[C@@H]1NO:

{"conformer": "1", "shape": "C1-N2-C4-C5 -81°; C8-C9-C10-N11 -62°; C9-C10-N11-H40 -52°; C9-C10-O12-H42 -160°; C9-C10-N13-C14 -59°; N2 on C4 axial; C10 on C9 equatorial; N13 on C15 equatorial; Cl17 on C16 equatorial; N22 on C21 axial; hydrogen bond N11-H···N2 2.08 Å", "energy_above_the_lowest_kcal_per_mol": 0.00}
{"conformer": "2", "shape": "C1-N2-C4-C5 47°; C8-C9-C10-N11 -62°; C9-C10-N11-H40 176°; C9-C10-O12-H42 -72°; C9-C10-N13-C14 -58°; N2 on C4 axial; C10 on C9 equatorial; N13 on C15 equatorial; Cl17 on C16 equatorial; N22 on C21 axial; hydrogen bond N11-H···N2 2.06 Å", "energy_above_the_lowest_kcal_per_mol": 2.87}
{"conformer": "3", "shape": "C1-N2-C4-C5 -153°; C8-C9-C10-N11 60°; C9-C10-N11-H40 150°; C9-C10-O12-H42 44°; C9-C10-N13-C14 -87°; hydrogen bond O12-H···N2 1.82 Å", "energy_above_the_lowest_kcal_per_mol": 7.55}
{"conformer": "4", "shape": "C1-N2-C4-C5 -88°; C8-C9-C10-N11 64°; C9-C10-N11-H40 166°; C9-C10-O12-H42 44°; C9-C10-N13-C14 -137°; hydrogen bond O12-H···N2 1.72 Å", "energy_above_the_lowest_kcal_per_mol": 8.63}

CC(=O)CC(=O)/C=C\[C@@H](O)[S@](C)=O:

{"conformer": "1", "shape": "C1-C2-C4-C5 115°; C2-C4-C5-O6 -134°; C4-C5-C7-C8 -142°; C7-C8-C9-O10 -55°; C8-C9-O10-H22 39°; hydrogen bond O10-H···O6 1.77 Å", "energy_above_the_lowest_kcal_per_mol": 0.00}
{"conformer": "2", "shape": "C1-C2-C4-C5 -164°; C2-C4-C5-O6 110°; C4-C5-C7-C8 -170°; C7-C8-C9-O10 162°; C8-C9-O10-H22 157°; hydrogen bond O10-H···O13 1.97 Å", "energy_above_the_lowest_kcal_per_mol": 0.59}
{"conformer": "3", "shape": "C1-C2-C4-C5 -168°; C2-C4-C5-O6 110°; C4-C5-C7-C8 -174°; C7-C8-C9-O10 164°; C8-C9-O10-H22 157°; hydrogen bond O10-H···O13 1.96 Å", "energy_above_the_lowest_kcal_per_mol": 0.59}
{"conformer": "4", "shape": "C1-C2-C4-C5 -74°; C2-C4-C5-O6 6°; C4-C5-C7-C8 -167°; C7-C8-C9-O10 160°; C8-C9-O10-H22 158°; hydrogen bond O10-H···O13 1.98 Å", "energy_above_the_lowest_kcal_per_mol": 1.10}

C=CC/C=C(\O)CC(C)C:

{"conformer": "1", "shape": "C1-C2-C3-C4 -122°; C2-C3-C4-C5 56°; C4-C5-O6-H17 -13°; C4-C5-C7-C8 119°; C5-C7-C8-C9 177°", "energy_above_the_lowest_kcal_per_mol": 0.00}
{"conformer": "2", "shape": "C1-C2-C3-C4 122°; C2-C3-C4-C5 -59°; C4-C5-O6-H17 15°; C4-C5-C7-C8 118°; C5-C7-C8-C9 175°", "energy_above_the_lowest_kcal_per_mol": 0.10}
{"conformer": "3", "shape": "C1-C2-C3-C4 3°; C2-C3-C4-C5 67°; C4-C5-O6-H17 -16°; C4-C5-C7-C8 -118°; C5-C7-C8-C9 61°", "energy_above_the_lowest_kcal_per_mol": 0.39}
{"conformer": "4", "shape": "C1-C2-C3-C4 -4°; C2-C3-C4-C5 -66°; C4-C5-O6-H17 16°; C4-C5-C7-C8 -118°; C5-C7-C8-C9 65°", "energy_above_the_lowest_kcal_per_mol": 0.42}
{"conformer": "5", "shape": "C1-C2-C3-C4 118°; C2-C3-C4-C5 105°; C4-C5-O6-H17 0°; C4-C5-C7-C8 118°; C5-C7-C8-C9 176°", "energy_above_the_lowest_kcal_per_mol": 1.47}